Isomers, calculated (isolated molecules, 298.15 K, ±0.2 kcal/mol)

C15H25BFN2O4P

{"isomer": "CC(C)C[P@@](CF)c1ccc([C@](O)(B(O)O)[C@H]2CNCOC2)nc1", "relative_enthalpy_kcal_per_mol": 2.2}
{"isomer": "CC(C)C[P@@](CF)c1ccc([C@](O)(B(O)O)[C@@H]2CNCOC2)nc1", "relative_enthalpy_kcal_per_mol": 1.6}
{"isomer": "CC(C)C[P@@](CF)c1ccc([C@@](O)(B(O)O)[C@@H]2CNCOC2)nc1", "relative_enthalpy_kcal_per_mol": 0.6}
{"isomer": "CC(C)C[P@@](CF)c1ccc([C@@](O)(B(O)O)[C@H]2CNCOC2)nc1", "relative_enthalpy_kcal_per_mol": 0.0}

C12H14O2

{"isomer": "CC/C=C\\[C@@H](C=O)Oc1ccccc1", "relative_enthalpy_kcal_per_mol": 1.1}
{"isomer": "CC/C=C/[C@@H](C=O)Oc1ccccc1", "relative_enthalpy_kcal_per_mol": 0.0}

C4H13NO2Si

{"isomer": "NCC[C@@H](O)[C@H](O)[SiH3]", "relative_enthalpy_kcal_per_mol": 0.0}
{"isomer": "NCC[C@@H](O)[C@@H](O)[SiH3]", "relative_enthalpy_kcal_per_mol": 0.0}